Reaction thermochemistry (computed, gas phase, 298.15 K, ±3 kJ/mol):

reaction: type, reaction enthalpy (kJ/mol), ΔG (kJ/mol)
OCC1CCCC1C1CC1 + hydrogen ([H][H]) = CCCC1CCCC1CO: opening of the three-membered ring with hydrogen, -149, -114
OCC1CCCC1C1CC1 = C=C1CCCC1C1CC1 + water (O): loss of water, 27, -19
COC(=O)c1cc(C#N)no1 + water (O) = COC(=O)c1cc(C(N)=O)no1: addition of water to the C≡N bond, -102, -56
COC(=O)c1cc(C#N)no1 + chlorine (ClCl) = N#Cc1cc(C(=O)OCCl)on1 + hydrogen chloride (Cl): chlorination of a saturated carbon, -112, -108